Calculated conformers of C1C[C@@]23CCS[C@H]2SCN[C@H]3N1 (isolated molecules, atoms numbered as in the SMILES, hydrogens last, machine-learned potential, ±0.4 kJ/mol):

{"conformer": "1", "shape": "C2 on C3 axial; C4 on C3 equatorial; S6 on C7 equatorial; N12 on C11 equatorial", "relative_energy_kj_per_mol": 0.0}
{"conformer": "2", "shape": "C2 on C3 axial; C4 on C3 equatorial; S6 on C7 equatorial; N12 on C11 equatorial", "relative_energy_kj_per_mol": 12.2}
{"conformer": "3", "shape": "differs in other angles", "relative_energy_kj_per_mol": 15.7}
{"conformer": "4", "shape": "differs in other angles", "relative_energy_kj_per_mol": 25.7}